Bond strengths of Oc1nc(F)cs1, computed (isolated molecules, 298.15 K, from a machine-learned potential, ±0.4 kcal/mol):

| bond | radicals formed | bond dissociation enthalpy (kcal/mol) |
| --- | --- | --- |
| C-O | [OH] + Fc1cs[c]n1 | 114.3 |
| C-F | Oc1n[c]cs1 + [F] | 127.3 |
| O-H | [O]c1nc(F)cs1 + [H] | 77.4 |
| C-H | Oc1nc(F)[c]s1 + [H] | 121.1 |